Calculated forces (kJ/mol/Å, ±0.9) and positions (Å), distorted molecules. Atoms in the order of the SMILES, hydrogens last

**N[C@H]1NC(=O)[C@H]1c1ccc([N+](=O)[O-])cc1**

Energy above the relaxed shape: 103.4 kJ/mol

N1: force (1.3, -1.3, 1.0); at (-2.253, 1.041, -0.765)
C2: force (-0.1, 0.0, -0.5); at (-1.223, 1.924, -1.201)
N3: force (-0.9, 1.7, 1.0); at (-0.835, 3.055, -0.334)
C4: force (3.4, 1.3, 1.3); at (0.479, 2.696, -0.221)
O5: force (-2.3, -0.9, -1.2); at (1.426, 3.213, 0.310)
C6: force (2.1, -1.7, 1.5); at (0.248, 1.414, -1.039)
C7: force (-3.7, -6.1, -3.8); at (0.454, 0.104, -0.340)
C8: force (-1.1, -3.7, -2.3); at (0.012, -1.075, -0.948)
C9: force (0.3, 10.7, -0.3); at (0.179, -2.301, -0.323)
C10: force (16.8, -4.6, 31.0); at (0.796, -2.330, 0.919)
N11: force (4.4, -0.8, 8.7); at (0.980, -3.624, 1.587)
O12: force (-2.5, -12.6, -1.0); at (1.538, -3.627, 2.674)
O13: force (-1.5, -1.5, -2.6); at (0.563, -4.621, 1.015)
C14: force (186.3, -14.7, 369.2); at (1.250, -1.183, 1.546)
C15: force (14.8, 10.8, 26.7); at (1.074, 0.039, 0.908)
H16: force (-1.9, 1.0, -0.2); at (-3.168, 1.457, -0.853)
H17: force (0.1, 0.2, -0.9); at (-2.117, 0.749, 0.194)
H18: force (0.1, -0.1, 0.5); at (-1.451, 2.247, -2.216)
H19: force (-0.2, -0.3, -0.4); at (-1.281, 3.936, -0.135)
H20: force (-0.2, 0.1, -0.1); at (0.796, 1.438, -1.981)
H21: force (0.2, 0.2, 0.4); at (-0.479, -1.028, -1.909)
H22: force (0.3, -1.5, 0.3); at (-0.159, -3.220, -0.774)
H23: force (-213.6, 26.6, -425.8); at (1.876, -1.275, 2.797)
H24: force (-2.0, -2.8, -2.8); at (1.436, 0.946, 1.374)

**CS(=O)(=O)C[C@](O)(C#N)c1ccco1**

Energy above the relaxed shape: 51.8 kJ/mol

C1: force (115.6, -116.8, 242.3); at (1.803, -2.575, -0.992)
S2: force (-544.4, 35.5, -564.8); at (0.783, -2.419, 0.449)
O3: force (258.6, 109.3, 69.4); at (-0.553, -3.015, 0.095)
O4: force (290.7, -194.6, 454.8); at (1.458, -2.868, 1.536)
C5: force (58.7, 115.8, 105.9); at (0.509, -0.702, 0.641)
C6: force (-108.6, 47.6, -48.7); at (-0.609, -0.063, -0.148)
O7: force (25.2, -13.1, -2.7); at (-1.861, -0.631, 0.158)
C8: force (23.5, -24.7, -51.3); at (-0.364, -0.168, -1.620)
N9: force (-12.3, 15.0, 70.3); at (-0.152, -0.312, -2.755)
C10: force (-151.2, -160.9, 22.1); at (-0.714, 1.420, 0.194)
C11: force (98.3, 52.3, -12.0); at (-1.758, 2.144, 0.684)
C12: force (10.5, -35.6, -38.5); at (-1.248, 3.487, 0.786)
C13: force (89.9, 46.7, -18.3); at (0.018, 3.432, 0.324)
O14: force (93.0, 91.7, -5.3); at (0.353, 2.156, -0.038)
H15: force (-129.9, 107.0, -209.1); at (1.371, -2.196, -1.833)
H16: force (-2.6, -4.7, 2.1); at (2.767, -2.115, -0.786)
H17: force (13.3, -5.5, -9.1); at (1.910, -3.654, -1.074)
H18: force (-10.1, -16.1, 2.4); at (1.454, -0.180, 0.439)
H19: force (6.4, -28.8, -60.5); at (0.288, -0.538, 1.719)
H20: force (4.6, 39.5, 3.8); at (-1.755, -1.605, 0.087)
H21: force (-68.0, -46.6, 16.7); at (-2.728, 1.822, 0.930)
H22: force (-22.5, 10.8, 20.4); at (-1.746, 4.385, 1.075)
H23: force (-38.6, -23.8, 10.4); at (0.810, 4.162, 0.177)